Reaction energies (computed, gas phase, 298.15 K, ±3 kJ/mol)

reaction,type,ΔH (kJ/mol),Gibbs energy of reaction (kJ/mol)
C=CC1C2C(c3ccc(C#N)cc3)C12 + O (water) ⇌ C=CC1C2C(c3ccc(C(N)=O)cc3)C12,addition of water to the C≡N bond,-72,-24
C=CC1C2C(c3ccc(C#N)cc3)C12 + ClCl (chlorine) ⇌ C=CC1C2C(c3ccc(C#N)c(Cl)c3)C12 + Cl (hydrogen chloride),chlorination of the aromatic ring,-114,-110
C=CC1C2CC12 + BrBr (bromine) ⇌ BrCC(Br)C1C2CC21,addition of bromine to the C=C bond,-124,-76
C=CC1C2CC12 + Cl (hydrogen chloride) ⇌ ClCCC1C2CC12,addition of hydrogen chloride to the C=C bond,-63,-19